**Calculated conformers (isolated molecules, atoms numbered as in the SMILES, hydrogens last, ±0.1 kcal/mol)**

**N#CCS(=O)(=O)c1nccc2c(O)ccnc12**

conformer: shape | energy above the lowest (kcal/mol)
1: C2-C3-S4-O5 -180°; C3-S4-C7-N8 5°; C11-C12-O13-H22 -180° | 0.00
2: C2-C3-S4-O5 -70°; C3-S4-C7-N8 -133°; C11-C12-O13-H22 180° | 0.57
3: C2-C3-S4-O5 -66°; C3-S4-C7-N8 0°; C11-C12-O13-H22 -180° | 1.62
4: C2-C3-S4-O5 -180°; C3-S4-C7-N8 -6°; C11-C12-O13-H22 1° | 1.69
5: C2-C3-S4-O5 159°; C3-S4-C7-N8 -133°; C11-C12-O13-H22 1° | 2.05

**N#CCSc1cncc(/C=C/C(=O)[C@H]2CCCOC2)c1**

1: C2-C3-S4-C5 -62°; C3-S4-C5-C6 -105°; C8-C9-C10-C11 155°; C10-C11-C12-O13 -5°; C11-C12-C14-C15 69°; C12 on C14 equatorial | 0.00
2: C2-C3-S4-C5 62°; C3-S4-C5-C6 104°; C8-C9-C10-C11 -163°; C10-C11-C12-O13 -1°; C11-C12-C14-C15 162°; C12 on C14 equatorial | 0.20
3: C2-C3-S4-C5 -64°; C3-S4-C5-C6 -101°; C8-C9-C10-C11 175°; C10-C11-C12-O13 -7°; C11-C12-C14-C15 -87°; C12 on C14 axial | 0.57
4: C2-C3-S4-C5 -63°; C3-S4-C5-C6 89°; C8-C9-C10-C11 -11°; C10-C11-C12-O13 -3°; C11-C12-C14-C15 166°; C12 on C14 equatorial | 2.07
5: C2-C3-S4-C5 -63°; C3-S4-C5-C6 -98°; C8-C9-C10-C11 -13°; C10-C11-C12-O13 167°; C11-C12-C14-C15 169°; C12 on C14 axial | 2.41

**N#CCSc1cncc(/C=C\C(=O)[C@H]2CCCOC2)c1**

1: C2-C3-S4-C5 -64°; C3-S4-C5-C6 82°; C8-C9-C10-C11 -146°; C10-C11-C12-O13 -143°; C11-C12-C14-C15 95°; C12 on C14 equatorial | 0.00
2: C2-C3-S4-C5 63°; C3-S4-C5-C6 -94°; C8-C9-C10-C11 -148°; C10-C11-C12-O13 -131°; C11-C12-C14-C15 87°; C12 on C14 equatorial | 2.74
3: C2-C3-S4-C5 61°; C3-S4-C5-C6 94°; C8-C9-C10-C11 43°; C10-C11-C12-O13 -2°; C11-C12-C14-C15 163°; C12 on C14 equatorial | 2.82
4: C2-C3-S4-C5 -61°; C3-S4-C5-C6 -97°; C8-C9-C10-C11 -60°; C10-C11-C12-O13 153°; C11-C12-C14-C15 -180°; C12 on C14 equatorial | 2.99
5: C2-C3-S4-C5 -62°; C3-S4-C5-C6 -96°; C8-C9-C10-C11 -46°; C10-C11-C12-O13 29°; C11-C12-C14-C15 119°; C12 on C14 equatorial | 3.37